# Enthalpies of homolysis (computed, isolated molecules, 298.15 K, ±0.5 kcal/mol)

## CC(=O)C1CCCC1N[N+](=O)[O-]

| bond | radicals formed | enthalpy of homolysis (kcal/mol) |
| --- | --- | --- |
| N-N | CC(=O)C1CCCC1[NH] + O=[N+][O-] | 51.2 |
| C-C | C[C]=O + O=[N+]([O-])NC1[CH]CCC1 | 81.9 |
| C-C | [CH3] + O=[C]C1CCCC1N[N+](=O)[O-] | 85.9 |
| C-H | CC(=O)[C]1CCCC1N[N+](=O)[O-] + [H] | 87.5 |
| C-N | CC(=O)C1[CH]CCC1 + [NH][N+](=O)[O-] | 90.4 |
| C-H | CC(=O)C1CCC[C]1N[N+](=O)[O-] + [H] | 92.9 |
| C-H | [CH2]C(=O)C1CCCC1N[N+](=O)[O-] + [H] | 95.9 |
| C-H | CC(=O)C1[CH]CCC1N[N+](=O)[O-] + [H] | 96.2 |
| C-H | CC(=O)C1CC[CH]C1N[N+](=O)[O-] + [H] | 97.3 |
| C-H | CC(=O)C1C[CH]CC1N[N+](=O)[O-] + [H] | 98.0 |
| N-H | CC(=O)C1CCCC1[N][N+](=O)[O-] + [H] | 100.2 |

## CC(CC(N)=O)C(C)(C)C

| bond | radicals formed | enthalpy of homolysis (kcal/mol) |
| --- | --- | --- |
| C-C | C[CH]CC(N)=O + C[C](C)C | 82.7 |
| C-C | C[CH]C(C)(C)C + [CH2]C(N)=O | 83.5 |
| C-C | C[C](C)C(C)CC(N)=O + [CH3] | 85.5 |
| C-C | [CH2]C(C)C(C)(C)C + N[C]=O | 87.0 |
| C-C | [CH3] + CC(C)(C)[CH]CC(N)=O | 87.4 |
| C-H | CC([CH]C(N)=O)C(C)(C)C + [H] | 93.4 |
| C-H | C[C](CC(N)=O)C(C)(C)C + [H] | 96.7 |
| C-N | CC(C[C]=O)C(C)(C)C + [NH2] | 98.4 |
| C-H | [CH2]C(CC(N)=O)C(C)(C)C + [H] | 101.3 |
| C-H | [CH2]C(C)(C)C(C)CC(N)=O + [H] | 101.6 |
| N-H | CC(CC([NH])=O)C(C)(C)C + [H] | 111.9 |

## CC(=O)CN=CCS(C)(=O)=O

| bond | radicals formed | enthalpy of homolysis (kcal/mol) |
| --- | --- | --- |
| C-S | [CH2]C=NCC(C)=O + C[S](=O)=O | 61.5 |
| C-C | C[C]=O + [CH2]N=CCS(C)(=O)=O | 71.2 |
| C-N | [CH2]C(C)=O + CS(=O)(=O)CC=[N] | 71.5 |
| C-S | CC(=O)CN=CC[S](=O)=O + [CH3] | 74.8 |
| C-H | CC(=O)[CH]N=CCS(C)(=O)=O + [H] | 84.6 |
| C-C | [CH3] + CS(=O)(=O)CC=NC[C]=O | 85.9 |
| C-C | [CH]=NCC(C)=O + [CH2]S(C)(=O)=O | 94.9 |
| C-H | CC(=O)CN=C[CH]S(C)(=O)=O + [H] | 96.2 |
| C-H | [CH2]C(=O)CN=CCS(C)(=O)=O + [H] | 96.6 |
| C-H | CC(=O)CN=[C]CS(C)(=O)=O + [H] | 99.7 |
| C-H | [CH2]S(=O)(=O)CC=NCC(C)=O + [H] | 104.4 |

## O=[N+]([O-])C1CO1

| bond | radicals formed | enthalpy of homolysis (kcal/mol) |
| --- | --- | --- |
| C-N | O=[N+][O-] + [CH]1CO1 | 64.3 |
| C-H | O=[N+]([O-])C1[CH]O1 + [H] | 105.5 |
| C-H | O=[N+]([O-])[C]1CO1 + [H] | 107.3 |